Conformers, calculated (gas phase, atoms numbered as in the SMILES, hydrogens last, machine-learned potential, ±0.1 kcal/mol):

C=C[C@H](CC)C[C@H](C=C)c1ccc(Cl)cc1:

| conformer | shape | ΔE (kcal/mol) |
| --- | --- | --- |
| 1 | C1-C2-C3-C4 -123°; C2-C3-C4-C5 62°; C2-C3-C6-C7 -68°; C3-C6-C7-C8 -72°; C6-C7-C8-C9 -10° | 0.00 |
| 2 | C1-C2-C3-C4 -118°; C2-C3-C4-C5 64°; C2-C3-C6-C7 -59°; C3-C6-C7-C8 -65°; C6-C7-C8-C9 -122° | 0.54 |
| 3 | C1-C2-C3-C4 124°; C2-C3-C4-C5 -70°; C2-C3-C6-C7 -177°; C3-C6-C7-C8 -178°; C6-C7-C8-C9 -2° | 0.68 |
| 4 | C1-C2-C3-C4 116°; C2-C3-C4-C5 58°; C2-C3-C6-C7 -172°; C3-C6-C7-C8 179°; C6-C7-C8-C9 -2° | 1.28 |
| 5 | C1-C2-C3-C4 -7°; C2-C3-C4-C5 -73°; C2-C3-C6-C7 -175°; C3-C6-C7-C8 179°; C6-C7-C8-C9 114° | 1.48 |

C=C[C@H](CC)C[C@@H](C=C)c1ccc(Cl)cc1:

| conformer | shape | ΔE (kcal/mol) |
| --- | --- | --- |
| 1 | C1-C2-C3-C4 -113°; C2-C3-C4-C5 173°; C2-C3-C6-C7 -62°; C3-C6-C7-C8 177°; C6-C7-C8-C9 2° | 0.00 |
| 2 | C1-C2-C3-C4 104°; C2-C3-C4-C5 58°; C2-C3-C6-C7 -64°; C3-C6-C7-C8 179°; C6-C7-C8-C9 2° | 1.26 |
| 3 | C1-C2-C3-C4 -120°; C2-C3-C4-C5 66°; C2-C3-C6-C7 -169°; C3-C6-C7-C8 63°; C6-C7-C8-C9 -117° | 1.43 |
| 4 | C1-C2-C3-C4 24°; C2-C3-C4-C5 66°; C2-C3-C6-C7 -54°; C3-C6-C7-C8 177°; C6-C7-C8-C9 129° | 1.62 |
| 5 | C1-C2-C3-C4 -117°; C2-C3-C4-C5 -69°; C2-C3-C6-C7 -179°; C3-C6-C7-C8 60°; C6-C7-C8-C9 -120° | 1.86 |

C=C[C@H](CC)C[C@@H](C=C)c1ccc(F)cc1:

| conformer | shape | ΔE (kcal/mol) |
| --- | --- | --- |
| 1 | C1-C2-C3-C4 -119°; C2-C3-C4-C5 64°; C2-C3-C6-C7 -62°; C3-C6-C7-C8 178°; C6-C7-C8-C9 -114° | 0.00 |
| 2 | C1-C2-C3-C4 -117°; C2-C3-C4-C5 173°; C2-C3-C6-C7 -61°; C3-C6-C7-C8 179°; C6-C7-C8-C9 -114° | 0.60 |
| 3 | C1-C2-C3-C4 -109°; C2-C3-C4-C5 -63°; C2-C3-C6-C7 -65°; C3-C6-C7-C8 176°; C6-C7-C8-C9 3° | 1.02 |
| 4 | C1-C2-C3-C4 -112°; C2-C3-C4-C5 -62°; C2-C3-C6-C7 -64°; C3-C6-C7-C8 178°; C6-C7-C8-C9 -114° | 1.25 |
| 5 | C1-C2-C3-C4 -121°; C2-C3-C4-C5 63°; C2-C3-C6-C7 -173°; C3-C6-C7-C8 58°; C6-C7-C8-C9 -118° | 1.62 |

C=C[C@H](CC)C[C@@H](C=C)c1ccc(N)cc1:

| conformer | shape | ΔE (kcal/mol) |
| --- | --- | --- |
| 1 | C1-C2-C3-C4 -116°; C2-C3-C4-C5 65°; C2-C3-C6-C7 -63°; C3-C6-C7-C8 177°; C6-C7-C8-C9 3° | 0.00 |
| 2 | C1-C2-C3-C4 21°; C2-C3-C4-C5 67°; C2-C3-C6-C7 -55°; C3-C6-C7-C8 178°; C6-C7-C8-C9 129° | 2.08 |
| 3 | C1-C2-C3-C4 -118°; C2-C3-C4-C5 68°; C2-C3-C6-C7 -158°; C3-C6-C7-C8 71°; C6-C7-C8-C9 9° | 2.12 |
| 4 | C1-C2-C3-C4 23°; C2-C3-C4-C5 66°; C2-C3-C6-C7 -55°; C3-C6-C7-C8 -178°; C6-C7-C8-C9 -113° | 2.29 |
| 5 | C1-C2-C3-C4 -123°; C2-C3-C4-C5 66°; C2-C3-C6-C7 75°; C3-C6-C7-C8 169°; C6-C7-C8-C9 130° | 2.63 |

C=C[C@H](CC)C[C@H](C=C)c1cccs1:

| conformer | shape | ΔE (kcal/mol) |
| --- | --- | --- |
| 1 | C1-C2-C3-C4 -116°; C2-C3-C4-C5 173°; C2-C3-C6-C7 -63°; C3-C6-C7-C8 -66°; C6-C7-C8-C9 119° | 0.00 |
| 2 | C1-C2-C3-C4 -122°; C2-C3-C4-C5 62°; C2-C3-C6-C7 -67°; C3-C6-C7-C8 -72°; C6-C7-C8-C9 -10° | 0.17 |
| 3 | C1-C2-C3-C4 -120°; C2-C3-C4-C5 60°; C2-C3-C6-C7 -174°; C3-C6-C7-C8 -175°; C6-C7-C8-C9 -125° | 0.20 |
| 4 | C1-C2-C3-C4 -118°; C2-C3-C4-C5 172°; C2-C3-C6-C7 -64°; C3-C6-C7-C8 -70°; C6-C7-C8-C9 -12° | 0.73 |
| 5 | C1-C2-C3-C4 -115°; C2-C3-C4-C5 -68°; C2-C3-C6-C7 -178°; C3-C6-C7-C8 -179°; C6-C7-C8-C9 -2° | 0.78 |

C=C[C@H](CCO)C[C@H](C=C)C(=O)OC:

| conformer | shape | ΔE (kcal/mol) |
| --- | --- | --- |
| 1 | C1-C2-C3-C4 -115°; C2-C3-C4-C5 174°; C3-C4-C5-O6 -60°; C4-C5-O6-H23 69°; C2-C3-C7-C8 -67° | 0.00 |
| 2 | C1-C2-C3-C4 -121°; C2-C3-C4-C5 64°; C3-C4-C5-O6 63°; C4-C5-O6-H23 -174°; C2-C3-C7-C8 -67° | 0.69 |
| 3 | C1-C2-C3-C4 -118°; C2-C3-C4-C5 64°; C3-C4-C5-O6 63°; C4-C5-O6-H23 -173°; C2-C3-C7-C8 -177° | 0.86 |
| 4 | C1-C2-C3-C4 -110°; C2-C3-C4-C5 76°; C3-C4-C5-O6 61°; C4-C5-O6-H23 49°; C2-C3-C7-C8 -146° | 1.37 |
| 5 | C1-C2-C3-C4 125°; C2-C3-C4-C5 -67°; C3-C4-C5-O6 -76°; C4-C5-O6-H23 -180°; C2-C3-C7-C8 -177° | 1.84 |